Geometry, computed (isolated molecules, Å, at the energy minimum)

13
C5H5NOS
C -1.702 -0.575 -1.420
C 1.505 1.053 1.843
C -0.427 -1.058 -1.327
S -1.909 0.638 -0.234
H 0.977 -2.173 -1.841
H -2.479 -0.867 -2.101
H -0.410 1.928 1.832
H 2.170 0.326 1.401
C -0.288 0.410 0.294
H 1.870 1.660 2.658
N 0.368 -0.513 -0.372
O 0.069 -2.028 -2.121
C 0.257 1.199 1.389

Structure: C=Cc1nc(O)cs1